Reaction enthalpies from bond strengths (calculated, isolated molecules, 298.15 K, bond dissociation enthalpies in kcal/mol, ±0.5 kcal/mol):

C#CC1CCC(=O)C(C=O)C1 + C → CC1CCC(=O)C(C=O)C1 + C#C
Broken: C-C in C#CC1CCC(=O)C(C=O)C1 124.7, C-H in C 104.7
Formed: C-C in CC1CCC(=O)C(C=O)C1 89.6, C-H in C#C 133.2
ΔH = 229.4 - 222.8 = 6.6 kcal/mol